**Bond dissociation enthalpy by substituent (calculated, gas phase, 298.15 K, ±0.5 kcal/mol)**

substituent: molecule; product; bond dissociation enthalpy (kcal/mol)
propynyl: CC#CC(C)C=O; CC#C[C](C)C=O + [H]; 78.6
acetamido: CC(=O)NC(C)C=O; C[C](C=O)NC(C)=O + [H]; 78.8
methyl: CC(C)C=O; C[C](C)C=O + [H]; 85.7
difluoromethyl: CC(C=O)C(F)F; C[C](C=O)C(F)F + [H]; 89.5
2-thienyl: CC(C=O)c1cccs1; C[C](C=O)c1cccs1 + [H]; 76.8
tert-butyl: CC(C=O)C(C)(C)C; C[C](C=O)C(C)(C)C + [H]; 87.0
bromo: CC(Br)C=O; C[C](Br)C=O + [H]; 86.8
cyclobutyl: CC(C=O)C1CCC1; C[C](C=O)C1CCC1 + [H]; 86.3
4-methoxyphenyl: COc1ccc(C(C)C=O)cc1; COc1ccc([C](C)C=O)cc1 + [H]; 80.4
dihydroxyboryl: CC(C=O)B(O)O; C[C](C=O)B(O)O + [H]; 89.8
phenoxy: CC(C=O)Oc1ccccc1; C[C](C=O)Oc1ccccc1 + [H]; 83.7
methylsulfonyl: CC(C=O)S(C)(=O)=O; C[C](C=O)S(C)(=O)=O + [H]; 92.1

hydroxy: COc1ccc(O)[nH]1; COc1[c]cc(O)[nH]1 + [H]; 120.0
dimethylphosphino: COc1ccc(P(C)C)[nH]1; COc1[c]cc(P(C)C)[nH]1 + [H]; 119.3
methylsulfonyl: COc1ccc(S(C)(=O)=O)[nH]1; COc1[c]cc(S(C)(=O)=O)[nH]1 + [H]; 120.3
methoxy: COc1ccc(OC)[nH]1; COc1[c]cc(OC)[nH]1 + [H]; 120.1
2-oxopropyl: COc1ccc(CC(C)=O)[nH]1; COc1[c]cc(CC(C)=O)[nH]1 + [H]; 120.1
nitro: COc1ccc([N+](=O)[O-])[nH]1; COc1[c]cc([N+](=O)[O-])[nH]1 + [H]; 120.5
trifluoromethyl: COc1ccc(C(F)(F)F)[nH]1; COc1[c]cc(C(F)(F)F)[nH]1 + [H]; 120.0
dimethylamino: COc1ccc(N(C)C)[nH]1; COc1[c]cc(N(C)C)[nH]1 + [H]; 119.3
formyl: COc1ccc(C=O)[nH]1; COc1[c]cc(C=O)[nH]1 + [H]; 120.0
methoxycarbonyl: COC(=O)c1ccc(OC)[nH]1; COC(=O)c1c[c]c(OC)[nH]1 + [H]; 120.1
2-thienyl: COc1ccc(-c2cccs2)[nH]1; COc1[c]cc(-c2cccs2)[nH]1 + [H]; 120.4
cyano: COc1ccc(C#N)[nH]1; COc1[c]cc(C#N)[nH]1 + [H]; 120.7

4-cyanophenyl: CN(C)C(=O)CCC(=O)c1ccc(C#N)cc1; CN(C)C(=O)[CH]CC(=O)c1ccc(C#N)cc1 + [H]; 95.0
methyl: CC(=O)CCC(=O)N(C)C; CC(=O)C[CH]C(=O)N(C)C + [H]; 96.3
cyanomethyl: CN(C)C(=O)CCC(=O)CC#N; CN(C)C(=O)[CH]CC(=O)CC#N + [H]; 97.2
acetyl: CC(=O)C(=O)CCC(=O)N(C)C; CC(=O)C(=O)C[CH]C(=O)N(C)C + [H]; 94.9
H: CN(C)C(=O)CCC=O; CN(C)C(=O)[CH]CC=O + [H]; 95.9
hydroxymethyl: CN(C)C(=O)CCC(=O)CO; CN(C)C(=O)[CH]CC(=O)CO + [H]; 95.6